# Enthalpies of isomers (calculated, isolated molecules, 298.15 K)

## C6H13NO (±0.18 kcal/mol)

| isomer | ΔH relative to the lowest isomer listed (kcal/mol) |
| --- | --- |
| CC(C)(C)[C@@H]1N[C@H]1O | 0.0 |
| CC(C)(C)[C@@H]1N[C@@H]1O | 1.0 |

## C16H15FN4O (±0.9 kcal/mol)

| isomer | ΔH relative to the lowest isomer listed (kcal/mol) |
| --- | --- |
| O=C(Nc1ccnc(F)c1)[C@@]12CCC[C@@H]1Cc1nccnc12 | 0.0 |
| N[C@@H](/C(Cc1cccc2ccccc12)=N/O)n1ccnc1F | 49.4 |

## C15H27NO5S (±0.3 kcal/mol)

| isomer | ΔH relative to the lowest isomer listed (kcal/mol) |
| --- | --- |
| COC(=O)[C@@H](C)O[C@@H]1S[C@@H](C)[C@H](N(C)CC(C)C)[C@H]1C(=O)O | 0.0 |
| COC(=O)[C@@H](C)O[C@@H]1S[C@@H](C)[C@H](N(C)CC(C)C)[C@@H]1C(=O)O | 4.6 |
| COC(=O)[C@@H](C)O[C@@H]1S[C@H](C)[C@H](N(C)CC(C)C)[C@@H]1C(=O)O | 5.5 |
| COC(=O)[C@@H](C)O[C@H]1S[C@@H](C)[C@@H](N(C)CC(C)C)[C@H]1C(=O)O | 6.1 |

## C7H12O4S (±0.2 kcal/mol)

| isomer | ΔH relative to the lowest isomer listed (kcal/mol) |
| --- | --- |
| C=C[C@@H](OC/C=C\O)S(C)(=O)=O | 0.0 |
| C=C[C@@H](OC/C=C/O)S(C)(=O)=O | 3.0 |

## C8H14N4O4S (±0.3 kcal/mol)

| isomer | ΔH relative to the lowest isomer listed (kcal/mol) |
| --- | --- |
| CO[C@@H]1CCC[C@H](NS(=O)(=O)c2nnno2)C1 | 0.0 |
| CO[C@@H]1CCC[C@@H](NS(=O)(=O)c2nnno2)C1 | 2.2 |

## C3H7FO (±0.2 kcal/mol)

| isomer | ΔH relative to the lowest isomer listed (kcal/mol) |
| --- | --- |
| C[C@@H](O)CF | 0.0 |
| CO[C@@H](C)F | 1.8 |
| CCOCF | 5.4 |

## C8H13ClS (±0.2 kcal/mol)

| isomer | ΔH relative to the lowest isomer listed (kcal/mol) |
| --- | --- |
| Cl[C@@H]1CC[C@H]2CSC[C@@H]2C1 | 0.0 |
| Cl[C@@H]1CC[C@@H]2CSC[C@H]2C1 | 0.1 |
| Cl[C@@H]1CC[C@H]2CSC[C@H]2C1 | 0.8 |
| Cl[C@@H]1CC[C@@H]2CSC[C@@H]2C1 | 1.0 |

## C15H29N3O2S (±0.3 kcal/mol)

| isomer | ΔH relative to the lowest isomer listed (kcal/mol) |
| --- | --- |
| CS(=O)(=O)[C@@H]1[C@H](NCN)CCC[C@@H]2CCCC[C@@H]3CN[C@]231 | 0.0 |
| CS(=O)(=O)[C@@H]1[C@@H](NCN)CCC[C@H]2CCCC[C@H]3CN[C@]231 | 8.7 |
| CS(=O)(=O)[C@@H]1[C@@H](NCN)CCC[C@@H]2CCCC[C@@H]3CN[C@@]231 | 10.5 |
| CS(=O)(=O)[C@@H]1[C@H](NCN)CCC[C@@H]2CCCC[C@H]3CN[C@]231 | 14.3 |